Computed bond lengths and angles (isolated molecules, atoms numbered as in the SMILES, hydrogens last):

**COC(=O)CNC(=O)OCBr**

| bond | length (Å) |
| --- | --- |
| C1-O2 | 1.434 |
| O2-C3 | 1.336 |
| C3=O4 | 1.202 |
| C3-C5 | 1.517 |
| C5-N6 | 1.435 |
| N6-C7 | 1.357 |
| C7=O8 | 1.204 |
| C7-O9 | 1.366 |
| O9-C10 | 1.395 |
| C10-Br11 | 1.947 |

| angle | value (degrees) |
| --- | --- |
| C1-O2-C3 | 114.6 |
| O2-C3-O4 | 124.7 |
| O2-C3-C5 | 110.4 |
| O4-C3-C5 | 124.9 |
| C3-C5-N6 | 112.5 |
| C5-N6-C7 | 118.2 |
| N6-C7-O8 | 126.0 |
| N6-C7-O9 | 109.5 |
| O8-C7-O9 | 124.4 |
| C7-O9-C10 | 114.8 |
| O9-C10-Br11 | 111.3 |

**FC(F)(F)c1ccc(/C=C/C=C/C=C\CCl)cc1**

| bond | length (Å) |
| --- | --- |
| F1-C2 | 1.337 |
| C2-F3 | 1.337 |
| C2-F4 | 1.342 |
| C2-C5 | 1.498 |
| C5:C6 | 1.393 |
| C6:C7 | 1.384 |
| C7:C8 | 1.401 |
| C8-C9 | 1.462 |
| C9=C10 | 1.347 |
| C10-C11 | 1.441 |
| C11=C12 | 1.350 |
| C12-C13 | 1.446 |
| C13=C14 | 1.345 |
| C14-C15 | 1.485 |
| C15-Cl16 | 1.801 |
| C8:C17 | 1.399 |
| C17:C18 | 1.388 |
| C18:C5 | 1.389 |

| angle | value (degrees) |
| --- | --- |
| F1-C2-F3 | 107.4 |
| F1-C2-F4 | 106.7 |
| F1-C2-C5 | 112.0 |
| F3-C2-F4 | 106.7 |
| F3-C2-C5 | 111.9 |
| F4-C2-C5 | 111.7 |
| C2-C5-C6 | 119.9 |
| C2-C5-C18 | 120.0 |
| C6-C5-C18 | 120.1 |
| C5-C6-C7 | 120.0 |
| C6-C7-C8 | 120.9 |
| C7-C8-C9 | 122.9 |
| C7-C8-C17 | 118.2 |
| C9-C8-C17 | 118.9 |